Reaction energies, computed (isolated molecules, 298.15 K, from a machine-learned potential, ±0.5 kcal/mol):

reaction: type; ΔH (kcal/mol); Gibbs energy of reaction (kcal/mol)
C=CC(C)=[N+]=[N-] + methane, C → ethylene, C=C + CC(C)=[N+]=[N-]: exchange of groups with methane; 11.3; 10.0
C=CCC(C)=[N+]=[N-] + chlorine, ClCl → C=CC(Cl)C(C)=[N+]=[N-] + hydrogen chloride, Cl: chlorination of a saturated carbon; -29.9; -29.1
C=CCCC=[N+]=[N-] + methane, C → 1-butene, C=CCC + CC=[N+]=[N-]: exchange of groups with methane; 3.0; 0.5
CC(=O)C(C)=[N+]=[N-] + water, O → CC(=O)C(C)O + nitrogen, N#N: exchange of diazo nitrogen for water; -52.1; -50.4
CC(=O)OC(C)=[N+]=[N-] + chlorine, ClCl → CC(=O)OC(CCl)=[N+]=[N-] + hydrogen chloride, Cl: chlorination of a saturated carbon; -27.2; -26.4
CC(=[N+]=[N-])B(O)O + water, O → CC(O)B(O)O + nitrogen, N#N: exchange of diazo nitrogen for water; -49.9; -48.5
CC(=[N+]=[N-])C(=O)O + water, O → lactic acid, CC(O)C(=O)O + nitrogen, N#N: exchange of diazo nitrogen for water; -53.8; -52.4
CC(=[N+]=[N-])C1CC1 + chlorine, ClCl → [N-]=[N+]=C(CCl)C1CC1 + hydrogen chloride, Cl: chlorination of a saturated carbon; -29.2; -28.5